## Computed reaction enthalpies from bond strengths (isolated molecules, 298.15 K, bond dissociation enthalpies in kJ/mol, machine-learned potential, ±2 kJ/mol)

O=C(O)CCCCl + ClCl → O=C(O)CCl + ClCCCl
Broken: C-C in O=C(O)CCCCl 362.5, Cl-Cl in ClCl 242.0
Formed: C-Cl in O=C(O)CCl 317.5, C-Cl in ClCCCl 350.0
ΔH = 604.5 - 667.5 = -63.0 kJ/mol

O=C(O)CCCc1ccccc1 + ClCl → O=C(O)C(Cl)CCc1ccccc1 + Cl
Broken: C-H in O=C(O)CCCc1ccccc1 395.2, Cl-Cl in ClCl 242.0
Formed: C-Cl in O=C(O)C(Cl)CCc1ccccc1 315.8, H-Cl in Cl 431.1
ΔH = 637.2 - 746.9 = -109.7 kJ/mol